# Calculated bond dissociation enthalpies (gas phase, 298.15 K, some bonds left out, ±2 kJ/mol)

## CS(=O)(=O)CC(=O)C=CO

bond: radicals formed | bond dissociation enthalpy (kJ/mol)
- C-S: C[S](=O)=O + [CH2]C(=O)C=CO | 268
- C-S: [CH3] + O=C(C=CO)C[S](=O)=O | 309
- C-C: [CH2]S(C)(=O)=O + O=[C]C=CO | 373
- O-H: CS(=O)(=O)CC(=O)C=C[O] + [H] | 397
- C-H: CS(=O)(=O)[CH]C(=O)C=CO + [H] | 411
- C-H: [CH2]S(=O)(=O)CC(=O)C=CO + [H] | 438
- C-C: CS(=O)(=O)C[C]=O + [CH]=CO | 461
- C-H: CS(=O)(=O)CC(=O)[C]=CO + [H] | 491
- C-O: [CH]=CC(=O)CS(C)(=O)=O + [OH] | 500

## CCC=CCc1ccc(C(F)(F)F)cc1

- C-C: [CH3] + [CH2]C=CCc1ccc(C(F)(F)F)cc1 | 316
- C-H: CCC=C[CH]c1ccc(C(F)(F)F)cc1 + [H] | 341
- C-H: C[CH]C=CCc1ccc(C(F)(F)F)cc1 + [H] | 356
- C-C: [CH2]C=CCC + FC(F)(F)c1cc[c]cc1 | 372
- C-C: [CH]=CCC + [CH2]c1ccc(C(F)(F)F)cc1 | 374
- C-C: [CH2]C + [CH]=CCc1ccc(C(F)(F)F)cc1 | 422
- C-H: [CH2]CC=CCc1ccc(C(F)(F)F)cc1 + [H] | 425
- C-H: CCC=[C]Cc1ccc(C(F)(F)F)cc1 + [H] | 454
- C-H: CC[C]=CCc1ccc(C(F)(F)F)cc1 + [H] | 454
- C-C: CCC=CCc1cc[c]cc1 + F[C](F)F | 465
- C-H: CCC=CCc1[c]cc(C(F)(F)F)cc1 + [H] | 474
- C-H: CCC=CCc1c[c]c(C(F)(F)F)cc1 + [H] | 476
- C-F: CCC=CCc1ccc([C](F)F)cc1 + [F] | 501

## O=C(O)c1cccnc1

- C-C: O=[C]O + [c]1cccnc1 | 446
- C-H: O=C(O)c1cc[c]nc1 + [H] | 450
- C-H: O=C(O)c1[c]nccc1 + [H] | 453
- C-O: O=[C]c1cccnc1 + [OH] | 460
- O-H: [O]C(=O)c1cccnc1 + [H] | 462
- C-H: O=C(O)c1[c]ccnc1 + [H] | 475
- C-H: O=C(O)c1c[c]cnc1 + [H] | 475

## CCc1cccc(C(=O)CC(=O)O)c1

- C-C: [CH3] + [CH2]c1cccc(C(=O)CC(=O)O)c1 | 327
- C-C: CCc1cccc([C]=O)c1 + [CH2]C(=O)O | 330
- C-C: [CH2]C(=O)c1cccc(CC)c1 + O=[C]O | 359
- C-H: C[CH]c1cccc(C(=O)CC(=O)O)c1 + [H] | 367
- C-H: CCc1cccc(C(=O)[CH]C(=O)O)c1 + [H] | 382
- C-C: CCc1c[c]ccc1 + O=[C]CC(=O)O | 418
- C-H: [CH2]Cc1cccc(C(=O)CC(=O)O)c1 + [H] | 426
- C-C: [CH2]C + O=C(O)CC(=O)c1c[c]ccc1 | 432
- C-O: CCc1cccc(C(=O)C[C]=O)c1 + [OH] | 462
- O-H: CCc1cccc(C(=O)CC([O])=O)c1 + [H] | 463
- C-H: CCc1[c]c(C(=O)CC(=O)O)ccc1 + [H] | 468
- C-H: CCc1cc[c]c(C(=O)CC(=O)O)c1 + [H] | 470
- C-H: CCc1[c]ccc(C(=O)CC(=O)O)c1 + [H] | 472
- C-H: CCc1c[c]cc(C(=O)CC(=O)O)c1 + [H] | 473

## CC(=O)OC=CC=CC(=O)O

- C-O: C[C]=O + [O]C=CC=CC(=O)O | 282
- C-C: [CH3] + O=[C]OC=CC=CC(=O)O | 405
- C-H: [CH2]C(=O)OC=CC=CC(=O)O + [H] | 411
- C-O: CC([O])=O + [CH]=CC=CC(=O)O | 426
- C-H: CC(=O)OC=[C]C=CC(=O)O + [H] | 436
- C-C: [CH]=CC=COC(C)=O + O=[C]O | 447
- C-O: CC(=O)OC=CC=C[C]=O + [OH] | 454
- O-H: CC(=O)OC=CC=CC([O])=O + [H] | 459
- C-H: CC(=O)OC=C[C]=CC(=O)O + [H] | 460
- C-H: CC(=O)OC=CC=[C]C(=O)O + [H] | 475
- C-H: CC(=O)O[C]=CC=CC(=O)O + [H] | 477
- C-C: [CH]=COC(C)=O + [CH]=CC(=O)O | 508

## CC(C)CCOC=O

- C-C: [CH3] + C[CH]CCOC=O | 370
- C-C: C[CH]C + [CH2]COC=O | 371
- C-C: [CH2]C(C)C + [CH2]OC=O | 375
- C-O: [CH2]CC(C)C + [O]C=O | 386
- C-H: C[C](C)CCOC=O + [H] | 405
- C-H: CC(C)C[CH]OC=O + [H] | 409
- C-H: CC(C)CCO[C]=O + [H] | 413
- C-H: CC(C)[CH]COC=O + [H] | 418
- C-O: CC(C)CC[O] + [CH]=O | 419
- C-H: [CH2]C(C)CCOC=O + [H] | 426

## CC(=O)Nc1cccc(C(=O)NCS(C)(=O)=O)c1

- C-S: [CH2]NC(=O)c1cccc(NC(C)=O)c1 + C[S](=O)=O | 275
- C-S: CC(=O)Nc1cccc(C(=O)NC[S](=O)=O)c1 + [CH3] | 301
- C-N: C[C]=O + CS(=O)(=O)CNC(=O)c1cccc([NH])c1 | 353
- C-C: [CH3] + CS(=O)(=O)CNC(=O)c1cccc(N[C]=O)c1 | 371
- C-H: CC(=O)Nc1cccc(C(=O)N[CH]S(C)(=O)=O)c1 + [H] | 392
- N-H: CC(=O)[N]c1cccc(C(=O)NCS(C)(=O)=O)c1 + [H] | 409
- C-H: [CH2]C(=O)Nc1cccc(C(=O)NCS(C)(=O)=O)c1 + [H] | 410
- C-N: CC(=O)Nc1cccc([C]=O)c1 + CS(=O)(=O)C[NH] | 412
- C-N: CC(=O)Nc1cccc(C([NH])=O)c1 + [CH2]S(C)(=O)=O | 413
- C-C: CC(=O)Nc1c[c]ccc1 + CS(=O)(=O)CN[C]=O | 435
- C-H: [CH2]S(=O)(=O)CNC(=O)c1cccc(NC(C)=O)c1 + [H] | 436
- N-H: CC(=O)Nc1cccc(C(=O)[N]CS(C)(=O)=O)c1 + [H] | 457
- C-H: CC(=O)Nc1[c]c(C(=O)NCS(C)(=O)=O)ccc1 + [H] | 461
- C-N: CC([NH])=O + CS(=O)(=O)CNC(=O)c1c[c]ccc1 | 463
- C-H: CC(=O)Nc1cc[c]c(C(=O)NCS(C)(=O)=O)c1 + [H] | 469
- C-H: CC(=O)Nc1c[c]cc(C(=O)NCS(C)(=O)=O)c1 + [H] | 473
- C-H: CC(=O)Nc1[c]ccc(C(=O)NCS(C)(=O)=O)c1 + [H] | 474

## c1cnc2ccc3ncncc3c2c1

- C-H: [c]1ncnc2ccc3ncccc3c12 + [H] | 437
- C-H: [c]1ccc2c(ccc3ncncc32)n1 + [H] | 448
- C-H: [c]1ncc2c(ccc3ncccc32)n1 + [H] | 456
- C-H: [c]1ccnc2ccc3ncncc3c12 + [H] | 466
- C-H: [c]1cnc2ccc3ncncc3c2c1 + [H] | 475
- C-H: [c]1cc2ncncc2c2cccnc12 + [H] | 480
- C-H: [c]1cc2ncccc2c2cncnc12 + [H] | 482